Electron affinities of radicals (computed, gas phase, 298.15 K, from a machine-learned potential, ±0.5 kcal/mol):

| radical | anion | electron affinity (kcal/mol) |
| --- | --- | --- |
| [C]#CCCCSC | [C-]#CCCCSC | 71.4 |
| [NH]c1ccc(CO)[nH]1 | [NH-]c1ccc(CO)[nH]1 | 28.0 |
| Nc1ccc(C[O])[nH]1 | Nc1ccc(C[O-])[nH]1 | 51.6 |
| NC1=CC=C(CO)[N]1 | Nc1ccc(CO)[n-]1 | 39.6 |
| [C]#CCC(C)CCO | [C-]#CCC(C)CCO | 75.0 |
| C#CCC(C)CC[O] | C#CCC(C)CC[O-] | 46.8 |
| C=CC[N]C(=O)NCN | C=CC[N-]C(=O)NCN | 60.9 |
| C=CCNC(=O)[N]CN | C=CCNC(=O)[N-]CN | 60.6 |
| C=CCNC(=O)NC[NH] | C=CCNC(=O)NC[NH-] | 44.3 |
| [NH]c1ncccc1C=O | [NH-]c1ncccc1C=O | 60.3 |
| CC(C)C1=C[N]N=N1 | CC(C)c1c[n-]nn1 | 76.2 |